Bond lengths and angles, computed (isolated molecules, atoms numbered as in the SMILES, hydrogens last)

NC(=O)c1nc(CO[C@@]23SCN[C@@H]2S3)no1

bond: length (Å)
N1-C2: 1.349
C2=O3: 1.210
C2-C4: 1.499
C4:N5: 1.296
N5:C6: 1.374
C6-C7: 1.490
C7-O8: 1.423
O8-C9: 1.375
C9-S10: 1.801
S10-C11: 1.840
C11-N12: 1.450
N12-C13: 1.430
C13-S14: 1.823
C6:N15: 1.305
N15:O16: 1.392
O16:C4: 1.328
C13-C9: 1.486
S14-C9: 1.830

angle: value (degrees)
N1-C2-O3: 126.2
N1-C2-C4: 112.0
O3-C2-C4: 121.9
C2-C4-N5: 126.9
C2-C4-O16: 118.7
N5-C4-O16: 114.4
C4-N5-C6: 101.5
N5-C6-C7: 124.1
N5-C6-N15: 114.3
C7-C6-N15: 121.5
C6-C7-O8: 112.2
C7-O8-C9: 114.8
O8-C9-S10: 116.4
O8-C9-C13: 119.1

C=CCS(=O)(=O)NCCN

bond: length (Å)
C1=C2: 1.332
C2-C3: 1.493
C3-S4: 1.780
S4=O5: 1.429
S4=O6: 1.433
S4-N7: 1.634
N7-C8: 1.462
C8-C9: 1.519
C9-N10: 1.463

angle: value (degrees)
C1-C2-C3: 123.1
C2-C3-S4: 112.2
C3-S4-O5: 107.4
C3-S4-O6: 106.8
C3-S4-N7: 103.4
O5-S4-O6: 121.0
O5-S4-N7: 106.9
O6-S4-N7: 110.0
S4-N7-C8: 119.3
N7-C8-C9: 111.3
C8-C9-N10: 108.9

CCNC(=O)CCC#N

bond: length (Å)
C1-C2: 1.520
C2-N3: 1.454
N3-C4: 1.352
C4=O5: 1.220
C4-C6: 1.517
C6-C7: 1.531
C7-C8: 1.464
C8#N9: 1.156

angle: value (degrees)
C1-C2-N3: 112.3
C2-N3-C4: 120.9
N3-C4-O5: 123.3
N3-C4-C6: 116.1
O5-C4-C6: 120.7
C4-C6-C7: 109.5
C6-C7-C8: 110.7
C7-C8-N9: 177.1

CC(=O)c1cc(Oc2ccccc2)c2ncccc2c1

bond: length (Å)
C1-C2: 1.508
C2=O3: 1.214
C2-C4: 1.495
C4:C5: 1.418
C5:C6: 1.366
C6-O7: 1.367
O7-C8: 1.378
C8:C9: 1.389
C9:C10: 1.388
C10:C11: 1.392
C11:C12: 1.389
C12:C13: 1.392
C6:C14: 1.428
C14:N15: 1.357
N15:C16: 1.314
C16:C17: 1.413
C17:C18: 1.368
C18:C19: 1.413
C19:C20: 1.416
C20:C4: 1.374
C13:C8: 1.388
C19:C14: 1.416

angle: value (degrees)
C1-C2-O3: 121.1
C1-C2-C4: 118.6
O3-C2-C4: 120.3
C2-C4-C5: 117.9
C2-C4-C20: 122.1
C5-C4-C20: 120.0
C4-C5-C6: 120.6
C5-C6-O7: 119.2
C5-C6-C14: 120.8
O7-C6-C14: 119.9
C6-O7-C8: 117.9
O7-C8-C9: 116.2
O7-C8-C13: 122.8
C9-C8-C13: 121.0